One bond to hydrogen stretched or pressed: calculated positions (Å) and forces (eV/Å, ±0.009); atoms in the order of the SMILES, hydrogens last

molecule,bond,relaxed length (Å),length (Å),"force on H, away from its neighbour (eV/Å)",energy above the relaxed shape (eV)
C=C[C@@H](C=O)OC/C=C\C(N)=O,C7–H19,1.092,1.310,-3.829,0.514

# C=C[C@@H](C=O)OC/C=C\C(N)=O

atom x y z Fx Fy Fz
C1 2.079 1.726 -1.261 -0.019 0.039 -0.064
C2 2.499 1.390 -0.045 0.005 0.021 0.051
C3 1.573 1.165 1.124 0.052 0.002 0.016
C4 1.718 2.346 2.068 -0.012 -0.020 -0.028
O5 2.629 2.465 2.845 0.019 0.008 0.021
O6 0.214 1.108 0.766 -0.011 -0.283 -0.205
C7 -0.166 -0.174 0.279 1.766 -0.627 -2.544
C8 -1.614 -0.084 -0.073 0.204 -0.002 -0.116
C9 -2.387 -1.071 -0.536 -0.027 -0.063 0.012
C10 -1.874 -2.442 -0.764 0.048 0.027 0.022
N11 -2.798 -3.331 -1.215 -0.019 -0.053 -0.031
O12 -0.711 -2.756 -0.567 -0.045 -0.023 0.004
H13 2.781 1.901 -2.063 0.000 -0.004 0.015
H14 1.024 1.826 -1.478 0.019 -0.006 0.012
H15 3.555 1.302 0.179 -0.015 -0.008 -0.001
H16 1.875 0.265 1.670 -0.006 -0.007 -0.005
H17 0.924 3.105 1.963 -0.007 0.015 0.005
H18 0.004 -0.936 1.046 0.147 -0.026 -0.216
H19 0.552 -0.516 -0.762 -2.111 0.950 3.050
H20 -2.051 0.896 0.076 0.010 0.018 -0.009
H21 -3.428 -0.872 -0.751 0.004 0.005 0.010
H22 -3.762 -3.084 -1.325 0.002 0.000 -0.004
H23 -2.514 -4.284 -1.352 -0.005 0.036 0.007